Computed effects of one substituent (gas phase, 298.15 K, machine-learned potential, ±0.02 eV)

Bond dissociation enthalpy:

substituent	molecule	product	bond dissociation enthalpy (eV)
dimethylamino	CN(C)COC(=N)C[N+](=O)[O-]	CN(C)C[O] + N=[C]C[N+](=O)[O-]	4.290
formyl	N=C(C[N+](=O)[O-])OCC=O	N=[C]C[N+](=O)[O-] + [O]CC=O	4.297
H	COC(=N)C[N+](=O)[O-]	C[O] + N=[C]C[N+](=O)[O-]	4.301
fluoromethyl	N=C(C[N+](=O)[O-])OCCF	N=[C]C[N+](=O)[O-] + [O]CCF	4.312
4-aminophenyl	N=C(C[N+](=O)[O-])OCc1ccc(N)cc1	N=[C]C[N+](=O)[O-] + Nc1ccc(C[O])cc1	4.315
2-thienyl	N=C(C[N+](=O)[O-])OCc1cccs1	N=[C]C[N+](=O)[O-] + [O]Cc1cccs1	4.337

Hydrolysis of the C(=O)-N bond with O:

substituent	molecule	product	reaction enthalpy (eV)
tert-butyl	C=CN(C(=O)O)C(C)(C)C	C=CNC(C)(C)C + O=C(O)O	-0.044
dihydroxyboryl	C=CN(B(O)O)C(=O)O	C=CNB(O)O + O=C(O)O	0.151
chloromethyl	C=CN(CCl)C(=O)O	C=CNCCl + O=C(O)O	0.189
4-methoxyphenyl	C=CN(C(=O)O)c1ccc(OC)cc1	C=CNc1ccc(OC)cc1 + O=C(O)O	0.230
methoxymethyl	C=CN(COC)C(=O)O	C=CNCOC + O=C(O)O	0.304
H	C=CNC(=O)O	C=CN + O=C(O)O	0.315
2-hydroxyethyl	C=CN(CCO)C(=O)O	C=CNCCO + O=C(O)O	0.321

Proton affinity:

substituent	molecule	product	proton affinity (eV)
nitro	NC(=O)c1ncc([N+](=O)[O-])cn1	NC(=O)c1ncc([N+](=O)[O-])c[nH+]1	8.996
cyano	N#Cc1cnc(C(N)=O)nc1	N#Cc1cnc(C(N)=O)[nH+]c1	9.020
trifluoromethyl	NC(=O)c1ncc(C(F)(F)F)cn1	NC(=O)c1ncc(C(F)(F)F)c[nH+]1	9.191
methylsulfonyl	CS(=O)(=O)c1cnc(C(N)=O)nc1	CS(=O)(=O)c1cnc(C(N)=O)[nH+]c1	9.251
fluoro	NC(=O)c1ncc(F)cn1	NC(=O)c1ncc(F)c[nH+]1	9.269
formyl	NC(=O)c1ncc(C=O)cn1	NC(=O)c1ncc(C=O)c[nH+]1	9.313
chloro	NC(=O)c1ncc(Cl)cn1	NC(=O)c1ncc(Cl)c[nH+]1	9.332
bromo	NC(=O)c1ncc(Br)cn1	NC(=O)c1ncc(Br)c[nH+]1	9.363
carboxy	NC(=O)c1ncc(C(=O)O)cn1	NC(=O)c1ncc(C(=O)O)c[nH+]1	9.388
acetyl	CC(=O)c1cnc(C(N)=O)nc1	CC(=O)c1cnc(C(N)=O)[nH+]c1	9.461
carbamoyl	NC(=O)c1cnc(C(N)=O)nc1	NC(=O)c1cnc(C(N)=O)[nH+]c1	9.470
ethynyl	C#Cc1cnc(C(N)=O)nc1	C#Cc1cnc(C(N)=O)[nH+]c1	9.488
methoxycarbonyl	COC(=O)c1cnc(C(N)=O)nc1	COC(=O)c1cnc(C(N)=O)[nH+]c1	9.504
mercapto	NC(=O)c1ncc(S)cn1	NC(=O)c1ncc(S)c[nH+]1	9.525
H	NC(=O)c1ncccn1	NC(=O)c1nccc[nH+]1	9.535
hydroxy	NC(=O)c1ncc(O)cn1	NC(=O)c1ncc(O)c[nH+]1	9.550
acetoxy	CC(=O)Oc1cnc(C(N)=O)nc1	CC(=O)Oc1cnc(C(N)=O)[nH+]c1	9.625
vinyl	C=Cc1cnc(C(N)=O)nc1	C=Cc1cnc(C(N)=O)[nH+]c1	9.652
methyl	Cc1cnc(C(N)=O)nc1	Cc1cnc(C(N)=O)[nH+]c1	9.679
methylthio	CSc1cnc(C(N)=O)nc1	CSc1cnc(C(N)=O)[nH+]c1	9.684
methoxy	COc1cnc(C(N)=O)nc1	COc1cnc(C(N)=O)[nH+]c1	9.686
ethyl	CCc1cnc(C(N)=O)nc1	CCc1cnc(C(N)=O)[nH+]c1	9.721
phenyl	NC(=O)c1ncc(-c2ccccc2)cn1	NC(=O)c1ncc(-c2ccccc2)c[nH+]1	9.757
isopropyl	CC(C)c1cnc(C(N)=O)nc1	CC(C)c1cnc(C(N)=O)[nH+]c1	9.758
hydroxymethyl	NC(=O)c1ncc(CO)cn1	NC(=O)c1ncc(CO)c[nH+]1	9.761
cyclopropyl	NC(=O)c1ncc(C2CC2)cn1	NC(=O)c1ncc(C2CC2)c[nH+]1	9.774
acetamido	CC(=O)Nc1cnc(C(N)=O)nc1	CC(=O)Nc1cnc(C(N)=O)[nH+]c1	9.786
amino	NC(=O)c1ncc(N)cn1	NC(=O)c1ncc(N)c[nH+]1	9.802
tert-butyl	CC(C)(C)c1cnc(C(N)=O)nc1	CC(C)(C)c1cnc(C(N)=O)[nH+]c1	9.814
aminomethyl	NCc1cnc(C(N)=O)nc1	NCc1cnc(C(N)=O)[nH+]c1	9.822
benzyl	NC(=O)c1ncc(Cc2ccccc2)cn1	NC(=O)c1ncc(Cc2ccccc2)c[nH+]1	9.830
dimethylamino	CN(C)c1cnc(C(N)=O)nc1	CN(C)c1cnc(C(N)=O)[nH+]c1	10.027